Relaxed molecules: computed positions (Å); atoms in the order of the SMILES, hydrogens last

12
C2H5BClNO2
O 1.152 -2.197 0.303
N 1.266 -1.027 -0.022
O 2.087 -0.245 0.443
C 0.320 -0.489 -1.030
B -0.712 0.553 -0.444
C -0.640 1.102 1.004
Cl -1.774 -0.301 1.343
H -0.159 -1.340 -1.505
H 0.931 0.037 -1.767
H -1.551 0.952 -1.184
H -1.172 2.009 1.257
H 0.251 0.947 1.600

SMILES: O=[N+]([O-])CBCCl

25
C9H13NOSi
C -0.720 -1.217 2.064
C -1.231 -0.882 0.884
C -0.441 -0.269 -0.245
N 0.917 0.083 0.126
C 1.198 1.283 0.734
C 0.318 2.116 1.326
Si 0.881 3.678 2.107
C -0.420 -1.194 -1.414
C -0.651 -2.523 -1.560
C -0.439 -2.818 -2.946
C -0.093 -1.647 -3.530
O -0.075 -0.641 -2.614
H 0.326 -1.054 2.281
H -1.341 -1.647 2.835
H -2.283 -1.036 0.675
H -0.961 0.648 -0.560
H 1.632 -0.277 -0.480
H 2.256 1.521 0.728
H -0.729 1.835 1.347
H 0.293 4.871 1.461
H 0.522 3.749 3.540
H 2.354 3.756 1.983
H -0.934 -3.201 -0.775
H -0.534 -3.771 -3.436
H 0.156 -1.368 -4.535

SMILES: C=C[C@@H](N/C=C/[SiH3])c1ccco1

23
C8H11N3Si
C -0.886 -1.538 1.930
Si -1.062 -0.452 0.422
C -2.080 1.061 0.787
C -1.749 -1.399 -1.024
C 0.667 0.145 -0.075
C 1.856 -0.176 0.579
C 3.042 0.349 0.085
N 3.079 1.142 -0.986
C 1.893 1.389 -1.542
C 1.908 2.248 -2.712
N 1.917 2.930 -3.645
N 0.697 0.947 -1.162
H -0.254 -2.405 1.728
H -1.862 -1.910 2.244
H -0.456 -0.992 2.770
H -2.092 1.724 -0.078
H -3.111 0.787 1.019
H -1.679 1.616 1.634
H -1.744 -0.775 -1.917
H -1.159 -2.292 -1.231
H -2.777 -1.711 -0.832
H 1.858 -0.817 1.450
H 3.993 0.134 0.554

SMILES: C[Si](C)(C)c1ccnc(C#N)n1

19
C4H8O6S
C 0.250 -0.056 2.938
C -0.207 -0.396 1.557
O -1.300 -0.116 1.117
O 0.745 -1.037 0.870
C 0.473 -1.355 -0.503
C 1.042 -0.283 -1.402
O 0.516 1.010 -1.056
S -0.749 1.536 -1.851
O -0.556 1.345 -3.238
O -1.001 2.808 -1.297
O -1.844 0.510 -1.429
H 0.835 0.862 2.879
H -0.612 0.116 3.572
H 0.885 -0.839 3.340
H 0.988 -2.293 -0.696
H -0.594 -1.490 -0.649
H 2.114 -0.194 -1.253
H 0.834 -0.506 -2.447
H -1.820 0.381 -0.453

SMILES: CC(=O)OCCOS(=O)(=O)O

16
C3H8BNO3
C -0.578 -0.585 2.306
N -1.383 -0.173 1.174
C -0.925 0.145 -0.057
O -1.713 0.495 -0.935
C 0.564 0.049 -0.275
B 1.054 0.346 -1.755
O 0.219 0.723 -2.745
O 2.391 0.207 -1.993
H -0.062 -1.525 2.114
H -1.237 -0.726 3.156
H 0.160 0.171 2.569
H -2.380 -0.097 1.283
H 1.063 0.742 0.410
H 0.914 -0.939 0.035
H -0.686 0.755 -2.381
H 2.601 0.410 -2.907

SMILES: CNC(=O)CB(O)O

24
C7H13FO3
C -0.027 -3.737 -1.302
O -1.168 -3.080 -0.780
C -1.126 -1.701 -0.955
C -0.157 -0.997 -0.021
O 0.570 -1.532 0.771
O -0.238 0.331 -0.214
C 0.628 1.153 0.607
C 2.011 1.200 -0.004
C -0.032 2.515 0.665
C -1.370 2.500 1.360
F -1.199 2.120 2.686
H -0.192 -4.802 -1.168
H 0.877 -3.440 -0.772
H 0.084 -3.522 -2.370
H -0.863 -1.424 -1.982
H -2.124 -1.310 -0.754
H 0.664 0.705 1.598
H 1.968 1.636 -1.002
H 2.435 0.202 -0.067
H 2.666 1.813 0.614
H -0.168 2.892 -0.352
H 0.635 3.204 1.186
H -2.050 1.786 0.900
H -1.826 3.489 1.360

SMILES: COCC(=O)O[C@@H](C)CCF